## Conformers, computed (gas phase, atoms numbered as in the SMILES, hydrogens last, ±0.004 eV)

### C/N=C(\Br)Cc1ccc(C)cc1

| conformer | shape | relative energy (eV) |
| --- | --- | --- |
| 1 | N2-C3-C5-C6 -111°; C3-C5-C6-C7 68° | 0.000 |
| 2 | N2-C3-C5-C6 -106°; C3-C5-C6-C7 -110° | 0.001 |
| 3 | N2-C3-C5-C6 -108°; C3-C5-C6-C7 60° | 0.002 |
| 4 | N2-C3-C5-C6 -110°; C3-C5-C6-C7 -105° | 0.003 |

### C/N=C(/C#N)CC(=O)OC

| conformer | shape | relative energy (eV) |
| --- | --- | --- |
| 1 | N2-C3-C6-C7 -77°; C3-C6-C7-O8 25°; C6-C7-O9-C10 -178° | 0.000 |
| 2 | N2-C3-C6-C7 -78°; C3-C6-C7-O8 115°; C6-C7-O9-C10 178° | 0.010 |
| 3 | N2-C3-C6-C7 76°; C3-C6-C7-O8 -119°; C6-C7-O9-C10 -179° | 0.011 |
| 4 | N2-C3-C6-C7 -85°; C3-C6-C7-O8 25°; C6-C7-O9-C10 -178° | 0.014 |
| 5 | N2-C3-C6-C7 -125°; C3-C6-C7-O8 -144°; C6-C7-O9-C10 -179° | 0.048 |